Bond dissociation enthalpies of FC(F)(F)OCCC(Cl)CCl, computed (gas phase, 298.15 K, ±0.5 kcal/mol):

bond: radicals formed | bond dissociation enthalpy (kcal/mol)
- C-Cl: FC(F)(F)OCC[CH]CCl + [Cl] | 83.5
- C-Cl: [CH2]C(Cl)CCOC(F)(F)F + [Cl] | 83.6
- C-C: FC(F)(F)OCC[CH]Cl + [CH2]Cl | 86.9
- C-C: [CH2]COC(F)(F)F + Cl[CH]CCl | 89.2
- C-C: [CH2]OC(F)(F)F + [CH2]C(Cl)CCl | 91.3
- C-H: FC(F)(F)OCC[C](Cl)CCl + [H] | 96.4
- C-H: FC(F)(F)OCCC(Cl)[CH]Cl + [H] | 98.6
- C-O: [O]C(F)(F)F + [CH2]CC(Cl)CCl | 99.4
- C-H: FC(F)(F)O[CH]CC(Cl)CCl + [H] | 99.9
- C-H: FC(F)(F)OC[CH]C(Cl)CCl + [H] | 101.3
- C-O: F[C](F)F + [O]CCC(Cl)CCl | 105.7
- C-F: [F] + F[C](F)OCCC(Cl)CCl | 128.3